Deprotonation enthalpies (calculated, isolated molecules, 298.15 K, machine-learned potential, ±0.5 kcal/mol)

**OCCC=Cc1cccc(B(O)O)c1**

ion formed: atom, deprotonation enthalpy (kcal/mol)
- [O-]B(O)c1cccc(C=CCCO)c1: O, 349.3

**CCC(=C=O)CCCO**

- CCC(=C=O)CCC[O-]: O, 368.8

**COC(=O)CN(C=O)CCCl**

- COC(=O)[CH-]N(C=O)CCCl: C, 350.9